## Calculated conformers (isolated molecules, atoms numbered as in the SMILES, hydrogens last, machine-learned potential, ±0.1 kcal/mol)

### O/N=C/[C@H]1C[C@H]2CCC[C@@H]2O1

conformer: shape | energy above the lowest (kcal/mol)
1: H12-O1-N2-C3 -178°; N2-C3-C4-C5 116° | 0.00
2: H12-O1-N2-C3 -180°; N2-C3-C4-C5 9° | 0.46

### O/N=C/[C@H]1C[C@@H]2CCC[C@H]2O1

1: H12-O1-N2-C3 -179°; N2-C3-C4-C5 121° | 0.00
2: H12-O1-N2-C3 180°; N2-C3-C4-C5 19° | 0.28
3: H12-O1-N2-C3 177°; N2-C3-C4-C5 -100° | 2.39

### O/N=C/[C@H]1C[C@H]2CCCC[C@@]23CCC[C@H](O)[C@@H]3S1

1: H19-O1-N2-C3 -179°; N2-C3-C4-C5 -15°; C14-C15-O16-H40 -180° | 0.00
2: H19-O1-N2-C3 -180°; N2-C3-C4-C5 116°; C14-C15-O16-H40 -179° | 0.54
3: H19-O1-N2-C3 -178°; N2-C3-C4-C5 -15°; C14-C15-O16-H40 73° | 0.62
4: H19-O1-N2-C3 -179°; N2-C3-C4-C5 117°; C14-C15-O16-H40 76° | 1.38